Relaxed molecules, calculated positions (Å). Atoms in the order of the SMILES, hydrogens last

O=[N+]([O-])c1ccc(Cc2ccccc2)s1:

Angles: O1–N2–O3 125°, O1–N2–C4 118°, O3–N2–C4 117°, N2–C4–C5 126°, N2–C4–S15 120°, C5–C4–S15 114°, C4–C5–C6 111°, C5–C6–C7 113°, C6–C7–C8 128°, C6–C7–S15 112°, C8–C7–S15 120°, C7–C8–C9 112°, C8–C9–C10 120°, C8–C9–C14 120°, C10–C9–C14 119°, C9–C10–C11 121°, C10–C11–C12 120°, C11–C12–C13 120°, C12–C13–C14 120°, C9–C14–C13 120°, C4–S15–C7 90°

atom  x (Å)   y (Å)   z (Å)
O1    -2.138  4.609   -2.137
N2    -1.490  4.502   -1.106
O3    -1.193  5.425   -0.355
C4    -1.034  3.192   -0.741
C5    -1.254  2.040   -1.436
C6    -0.660  0.934   -0.781
C7    -0.016  1.280   0.380
C8    0.720   0.383   1.340
C9    0.724   -1.051  0.884
C10   1.709   -1.513  0.014
C11   1.690   -2.827  -0.441
C12   0.682   -3.692  -0.032
C13   -0.305  -3.238  0.835
C14   -0.284  -1.924  1.290
S15   -0.122  2.970   0.692
H16   -1.810  2.010   -2.359
H17   -0.704  -0.081  -1.144
H18   0.254   0.455   2.325
H19   1.746   0.740   1.450
H20   2.494   -0.841  -0.308
H21   2.463   -3.175  -1.112
H22   0.667   -4.714  -0.382
H23   -1.090  -3.906  1.161
H24   -1.053  -1.572  1.965

O=C/C=C\C=C\C1CC1:

Angles: O1–C2–C3 123°, C2–C3–C4 125°, C3–C4–C5 127°, C4–C5–C6 122°, C5–C6–C7 126°, C6–C7–C8 119°, C6–C7–C9 122°, C8–C7–C9 60°, C7–C8–C9 60°, C7–C9–C8 61°

C3=C4 Z: C2 and C5 on the same side
C5=C6 E: C4 and C7 on opposite sides

atom  x (Å)   y (Å)   z (Å)
O1    -4.391  -0.436  1.349
C2    -3.212  -0.401  1.059
C3    -2.146  -0.594  2.040
C4    -0.827  -0.569  1.758
C5    -0.209  -0.360  0.463
C6    1.125   -0.359  0.314
C7    1.854   -0.121  -0.946
C8    2.137   1.301   -1.382
C9    1.181   0.444   -2.160
H10   -2.910  -0.215  0.016
H11   -2.481  -0.769  3.054
H12   -0.135  -0.726  2.579
H13   -0.839  -0.210  -0.402
H14   1.740   -0.532  1.193
H15   2.662   -0.817  -1.133
H16   1.713   2.086   -0.773
H17   3.104   1.516   -1.810
H18   0.133   0.689   -2.097
H19   1.500   0.073   -3.122

C=C(C)/C=C\[C@@H]1C[C@H]1C(F)(F)F:

Angles: C1–C2–C3 120°, C1–C2–C4 118°, C3–C2–C4 122°, C2–C4–C5 131°, C4–C5–C6 130°, C5–C6–C7 118°, C5–C6–C8 117°, C7–C6–C8 59°, C6–C7–C8 60°, C6–C8–C7 60°, C6–C8–C9 119°, C7–C8–C9 119°, C8–C9–F10 112°, C8–C9–F11 112°, C8–C9–F12 112°, F10–C9–F11 107°, F10–C9–F12 107°, F11–C9–F12 107°

C4=C5 Z: C2 and C6 on the same side

atom  x (Å)   y (Å)   z (Å)
C1    -2.682  -1.576  1.995
C2    -1.812  -0.925  1.206
C3    -2.105  0.479   0.758
C4    -0.581  -1.617  0.820
C5    0.433   -1.242  0.021
C6    0.628   -0.005  -0.757
C7    1.475   -0.069  -2.004
C8    2.017   0.588   -0.776
C9    2.162   2.068   -0.741
F10   1.202   2.689   -1.440
F11   2.104   2.540   0.511
F12   3.337   2.463   -1.250
H13   -3.603  -1.111  2.317
H14   -2.486  -2.586  2.327
H15   -1.303  1.160   1.039
H16   -2.226  0.534   -0.324
H17   -3.026  0.832   1.216
H18   -0.480  -2.599  1.268
H19   1.246   -1.955  -0.081
H20   -0.172  0.713   -0.789
H21   1.898   -1.025  -2.275
H22   1.190   0.567   -2.827
H23   2.786   0.078   -0.214

Br[C@@H]1C=C1Cc1ccccc1:

Angles: Br1–C2–C3 120°, Br1–C2–C4 119°, C3–C2–C4 53°, C2–C3–C4 64°, C2–C4–C3 64°, C2–C4–C5 142°, C3–C4–C5 154°, C4–C5–C6 112°, C5–C6–C7 120°, C5–C6–C11 121°, C7–C6–C11 119°, C6–C7–C8 120°, C7–C8–C9 120°, C8–C9–C10 120°, C9–C10–C11 120°, C6–C11–C10 120°

atom  x (Å)   y (Å)   z (Å)
Br1   1.970   -0.369  -3.507
C2    2.219   -0.433  -1.551
C3    2.637   -1.682  -0.905
C4    1.384   -1.349  -0.768
C5    -0.006  -1.572  -0.317
C6    -0.605  -0.318  0.269
C7    -0.833  0.792   -0.545
C8    -1.370  1.957   -0.011
C9    -1.684  2.025   1.343
C10   -1.458  0.924   2.159
C11   -0.917  -0.242  1.623
H12   2.514   0.557   -1.235
H13   3.448   -2.368  -0.746
H14   -0.036  -2.391  0.401
H15   -0.584  -1.882  -1.192
H16   -0.587  0.742   -1.599
H17   -1.546  2.809   -0.651
H18   -2.105  2.931   1.757
H19   -1.700  0.969   3.211
H20   -0.741  -1.098  2.261

NCCNC(=O)Cc1ccc(F)cc1:

Angles: N1–C2–C3 109°, C2–C3–N4 109°, C3–N4–C5 122°, N4–C5–O6 123°, N4–C5–C7 115°, O6–C5–C7 122°, C5–C7–C8 110°, C7–C8–C9 121°, C7–C8–C14 120°, C9–C8–C14 119°, C8–C9–C10 121°, C9–C10–C11 118°, C10–C11–F12 119°, C10–C11–C13 122°, F12–C11–C13 119°, C11–C13–C14 119°, C8–C14–C13 121°

atom  x (Å)   y (Å)   z (Å)
N1    -1.514  3.285   -0.906
C2    -2.310  2.987   0.286
C3    -2.180  1.515   0.622
N4    -0.782  1.181   0.772
C5    -0.376  0.091   1.462
O6    -1.142  -0.623  2.089
C7    1.111   -0.207  1.382
C8    1.383   -1.246  0.320
C9    2.189   -0.953  -0.776
C10   2.432   -1.903  -1.765
C11   1.851   -3.149  -1.633
F12   2.078   -4.075  -2.581
C13   1.043   -3.476  -0.558
C14   0.812   -2.517  0.419
H15   -1.458  4.282   -1.060
H16   -1.953  2.887   -1.727
H17   -1.907  3.576   1.110
H18   -3.371  3.234   0.183
H19   -2.693  1.277   1.550
H20   -2.637  0.909   -0.167
H21   -0.143  1.667   0.166
H22   1.678   0.698   1.167
H23   1.411   -0.578  2.362
H24   2.639   0.027   -0.864
H25   3.056   -1.688  -2.618
H26   0.609   -4.463  -0.496
H27   0.173   -2.743  1.260

C=C[C@@H](C(=O)OC)[S@@](C)=O:

Angles: C1–C2–C3 122°, C2–C3–C4 114°, C2–C3–S8 112°, C4–C3–S8 107°, C3–C4–O5 124°, C3–C4–O6 111°, O5–C4–O6 124°, C4–O6–C7 115°, C3–S8–C9 98°, C3–S8–O10 105°, C9–S8–O10 107°

C3 [C@@H]: H14, C4, S8 clockwise seen from C2

atom  x (Å)   y (Å)   z (Å)
C1    -0.084  -2.580  1.280
C2    0.250   -1.632  0.405
C3    -0.028  -0.193  0.650
C4    0.855   0.741   -0.130
O5    1.197   0.562   -1.273
O6    1.178   1.821   0.586
C7    1.971   2.788   -0.117
S8    -1.801  0.249   0.247
C9    -1.885  -0.512  -1.374
O10   -2.629  -0.583  1.145
H11   -0.544  -2.334  2.226
H12   0.092   -3.623  1.061
H13   0.692   -1.879  -0.551
H14   0.002   0.061   1.709
H15   2.913   2.342   -0.428
H16   1.437   3.145   -0.994
H17   2.138   3.592   0.587
H18   -1.088  -0.123  -2.005
H19   -2.860  -0.252  -1.779
H20   -1.805  -1.589  -1.246

C=C/C=C/C=C\SC:

Angles: C1–C2–C3 124°, C2–C3–C4 124°, C3–C4–C5 123°, C4–C5–C6 125°, C5–C6–S7 124°, C6–S7–C8 99°

C3=C4 E: C2 and C5 on opposite sides
C5=C6 Z: C4 and S7 on the same side

atom  x (Å)   y (Å)   z (Å)
C1    -1.195  -3.294  2.484
C2    -0.763  -2.091  2.081
C3    -0.680  -1.691  0.693
C4    -0.247  -0.479  0.291
C5    -0.146  -0.095  -1.097
C6    0.200   1.130   -1.537
S7    0.487   2.506   -0.503
C8    1.498   3.503   -1.612
H9    -1.238  -3.556  3.530
H10   -1.512  -4.040  1.768
H11   -0.450  -1.359  2.819
H12   -0.987  -2.420  -0.052
H13   0.054   0.247   1.039
H14   -0.371  -0.851  -1.840
H15   0.260   1.328   -2.601
H16   1.677   4.448   -1.106
H17   0.967   3.695   -2.542
H18   2.448   3.018   -1.814

C=C[C@@H](O/C=C\C(=O)OC)C(=O)OC:

Angles: C1–C2–C3 123°, C2–C3–O4 108°, C2–C3–C11 111°, O4–C3–C11 111°, C3–O4–C5 117°, O4–C5–C6 123°, C5–C6–C7 124°, C6–C7–O8 127°, C6–C7–O9 110°, O8–C7–O9 123°, C7–O9–C10 114°, C3–C11–O12 125°, C3–C11–O13 110°, O12–C11–O13 125°, C11–O13–C14 114°

C3 [C@@H]: H18, O4, C11 clockwise seen from C2
C5=C6 Z: O4 and C7 on the same side

atom  x (Å)   y (Å)   z (Å)
C1    2.022   -0.191  -1.997
C2    2.413   0.183   -0.782
C3    1.451   0.514   0.322
O4    0.143   0.393   -0.177
C5    -0.847  0.829   0.615
C6    -2.131  0.841   0.236
C7    -2.606  0.381   -1.072
O8    -1.936  -0.041  -1.984
O9    -3.951  0.496   -1.142
C10   -4.509  0.069   -2.385
C11   1.664   -0.414  1.516
O12   0.841   -1.161  1.967
O13   2.902   -0.258  2.000
C14   3.213   -1.107  3.114
H15   2.758   -0.419  -2.755
H16   0.975   -0.271  -2.252
H17   3.459   0.262   -0.519
H18   1.634   1.537   0.672
H19   -0.561  1.178   1.600
H20   -2.864  1.204   0.938
H21   -4.097  0.648   -3.208
H22   -5.577  0.234   -2.298
H23   -4.297  -0.984  -2.555
H24   3.138   -2.150  2.820
H25   2.529   -0.916  3.936
H26   4.230   -0.858  3.393